Bonds broken and formed (calculated, gas phase, 298.15 K, bond dissociation enthalpies in kJ/mol, machine-learned potential, ±3 kJ/mol)

CC(=O)OCC(=O)OCc1ccccc1 + methane (C) → methyl acetate (COC(C)=O) + CC(=O)OCc1ccccc1: ΔH 8.5 kJ/mol
  broken: O-C in CC(=O)OCC(=O)OCc1ccccc1 347.8, C-H in methane (C) 438.0
  formed: O-C in methyl acetate (COC(C)=O) 364.8, C-H in CC(=O)OCc1ccccc1 412.5